Geometry (calculated, isolated molecules, Å, at the energy minimum):

44
C13H24NO3PS2
S 2.17 -0.87 -0.01
H 3.27 -0.79 -2.09
C -1.58 0.86 -0.16
C 0.69 1.26 4.06
C 0.23 -3.42 -0.85
H 1.48 1.92 4.41
H 1.19 1.71 -0.36
H -0.12 -3.94 2.11
C -0.32 0.26 -0.79
H -2.43 -1.40 -1.44
H 0.28 -0.28 1.20
C -1.99 -0.85 -2.27
H -0.75 2.13 -2.65
C 2.23 -0.63 -1.80
H -2.62 0.00 -2.53
H -0.07 -3.14 -1.86
N 0.15 1.80 2.83
O -0.65 -0.45 -2.00
C 0.21 -2.92 1.91
C 1.75 0.76 -2.19
C -0.95 1.27 2.28
H 1.62 -1.40 -2.27
S -0.78 3.70 -0.82
C -1.42 1.89 0.96
C 0.36 -0.71 0.20
C 0.68 1.34 -1.25
H -2.41 2.31 1.16
H 2.59 1.46 -2.19
H -0.10 -2.29 2.74
H -2.20 0.06 0.26
O -1.58 0.34 2.77
O -0.52 2.95 0.64
H -0.09 1.19 4.81
H 1.32 -3.37 -0.77
H -2.16 1.35 -0.94
P -0.58 -2.32 0.37
H 0.61 2.54 2.34
H 1.36 0.72 -3.21
H -1.92 -1.50 -3.13
H -0.10 -4.44 -0.65
H 0.74 3.06 -2.54
H 1.30 -2.92 1.83
H 1.11 0.26 3.90
C 0.00 2.51 -1.96
SMILES: CNC(=O)[C@@H]1C[C@@]2(OC)[C@@H](CCS[C@@H]2P(C)C)CSO1

34
C10H18N2O4
O 0.96 2.08 -1.81
H -1.38 0.49 2.09
C 1.50 1.98 -0.73
C 0.24 -2.20 -1.66
H 1.22 1.82 2.26
O 2.43 2.82 -0.30
H 1.85 4.48 -1.41
C -0.32 0.24 2.07
H 0.82 -2.66 -2.46
C -1.17 -1.95 1.13
C 0.50 1.44 1.54
C -0.06 -0.92 1.09
H -3.66 -2.90 1.49
O -1.03 -3.00 1.74
H 2.16 0.45 0.56
H 3.13 3.49 -2.14
C 2.74 3.89 -1.21
N 0.97 -1.03 -1.18
H -0.16 2.27 1.28
C -3.43 -2.57 0.48
N -2.33 -1.63 0.52
H -0.76 -1.96 -2.04
O -0.93 0.38 -0.74
C 1.21 0.91 0.28
H 0.84 -1.46 1.38
H -0.03 -0.04 3.08
H 1.24 -0.45 -1.97
H -2.33 -0.82 -0.09
H -0.66 1.01 -1.42
C 0.28 -0.20 -0.23
H -4.30 -2.07 0.06
H 3.49 4.49 -0.70
H -3.19 -3.45 -0.11
H 0.13 -2.92 -0.86
SMILES: CNC(=O)[C@@H]1CC[C@H](C(=O)OC)[C@@]1(O)NC